## Heats of reaction, computed (gas phase, 298.15 K, from a machine-learned potential, ±4 kJ/mol)

| reaction | type | reaction enthalpy (kJ/mol) | Gibbs energy of reaction (kJ/mol) |
| --- | --- | --- | --- |
| NCc1cccc(S(=O)(=O)NCC(=O)O)c1 + C (methane) → CN (methylamine) + Cc1cccc(S(=O)(=O)NCC(=O)O)c1 | exchange of groups with methane | 27.7 | 8.0 |
| NCc1cccc(S(=O)(=O)NCC(N)=O)c1 + O[N+](=O)[O-] (nitric acid) → NCc1ccc([N+](=O)[O-])c(S(=O)(=O)NCC(N)=O)c1 + O (water) | nitration of the aromatic ring with nitric acid | -97.8 | -90.8 |
| NCc1cccc(S(=O)(=O)NCCO)c1 + ClCl (chlorine) → NCc1cccc(S(=O)(=O)NCCO)c1Cl + Cl (hydrogen chloride) | chlorination of the aromatic ring | -111.2 | -109.5 |
| NCc1cccc(S(=O)(=O)NCCl)c1 + O[N+](=O)[O-] (nitric acid) → NCc1ccc([N+](=O)[O-])c(S(=O)(=O)NCCl)c1 + O (water) | nitration of the aromatic ring with nitric acid | -107.1 | -98.3 |
| Nc1cccc(S(=O)(=O)NCBr)c1 + O[N+](=O)[O-] (nitric acid) → Nc1cc([N+](=O)[O-])cc(S(=O)(=O)NCBr)c1 + O (water) | nitration of the aromatic ring with nitric acid | -121.4 | -114.3 |
| Nc1cccc(S(=O)(=O)NCC2CC2)c1 + [H][H] (hydrogen) → CCCCNS(=O)(=O)c1cccc(N)c1 | opening of the three-membered ring with hydrogen | -148.4 | -116.1 |
| Nc1cccc(S(=O)(=O)NCC=O)c1 + CN (methylamine) → CN=CCNS(=O)(=O)c1cccc(N)c1 + O (water) | imine formation with methylamine | -26.9 | -20.1 |
| Nc1cccc(S(=O)(=O)NCF)c1 + ClCl (chlorine) → Nc1cc(Cl)cc(S(=O)(=O)NCF)c1 + Cl (hydrogen chloride) | chlorination of the aromatic ring | -120.1 | -117.4 |